Reaction thermochemistry, calculated (isolated molecules, 298.15 K, ±3 kJ/mol)

reaction: type, heat of reaction (kJ/mol), Gibbs energy of reaction (kJ/mol)
C=C(C)C(O)C(=O)CC1CC1 + ClCl (chlorine) → C=C(C)C(O)C(=O)CC1CC1Cl + Cl (hydrogen chloride): chlorination of a saturated carbon, -118.1, -114.8
C=C(C)C(O)C(=O)CCC + Cl (hydrogen chloride) → CCCC(=O)C(O)C(C)(C)Cl: addition of hydrogen chloride to the C=C bond, -67.7, -20.2
C=C(C)C(O)C(=O)CCF + O (water) → C=C(C)C(O)C(O)(O)CCF: hydration of the carbonyl group, -24.7, 27.3
C=C(C)C(O)C(=O)CO + ClCl (chlorine) → C=C(C)C(O)C(=O)C(O)Cl + Cl (hydrogen chloride): chlorination of a saturated carbon, -128.9, -124.9
C=C(C)C(O)C(C)=O + C (methane) → C=C(C)CO + CC(C)=O (acetone): exchange of groups with methane, 31.1, 19.6
C=C(C)CC(=O)C(O)c1ccncc1 + O[N+](=O)[O-] (nitric acid) → C=C(C)CC(=O)C(O)c1ccncc1[N+](=O)[O-] + O (water): nitration of the aromatic ring with nitric acid, -109.5, -100.1
C=CCC(=O)C(O)N(C)C + NO (hydroxylamine) → C=CCC(=NO)C(O)N(C)C + O (water): oxime formation, -43.3, -36.3
C=CCC(=O)C(O)Oc1ccccc1 + O[N+](=O)[O-] (nitric acid) → C=CCC(=O)C(O)Oc1ccccc1[N+](=O)[O-] + O (water): nitration of the aromatic ring with nitric acid, -113.3, -105.8
C=CCC(=O)C(O)c1ccc(Cl)cc1 + ClCl (chlorine) → C=CCC(=O)C(O)c1ccc(Cl)c(Cl)c1 + Cl (hydrogen chloride): chlorination of the aromatic ring, -114.4, -110.5
C=CCC(O)C(=O)CC + O (water) → CCC(=O)C(O)CCCO: addition of water to the C=C bond, -42.5, 8.0
C=CCCC(=O)C(O)F + BrBr (bromine) → O=C(CCC(Br)CBr)C(O)F: addition of bromine to the C=C bond, -124.8, -74.9
CC#CC(O)C(=O)CS + ClCl (chlorine) → CC#CC(O)C(=O)C(S)Cl + Cl (hydrogen chloride): chlorination of a saturated carbon, -105.3, -101.8